# Electron affinities of radicals (computed, isolated molecules, 298.15 K, ±0.5 kcal/mol)

| radical | anion | electron affinity (kcal/mol) |
| --- | --- | --- |
| [O]B(O)OCCl | [O-]B(O)OCCl | 86.2 |
| CC(C)C1CCC(C[NH])CC1 | CC(C)C1CCC(C[NH-])CC1 | 17.9 |
| OCc1cscc1[S] | OCc1cscc1[S-] | 61.4 |
| CC#C[CH]C(=O)CC1CC1 | CC#C[CH-]C(=O)CC1CC1 | 44.4 |
| CC#CCC(=O)[CH]C1CC1 | CC#CCC(=O)[CH-]C1CC1 | 38.6 |
| C[N]C(=O)C(N)Br | C[N-]C(=O)C(N)Br | 72.3 |
| CC(C)C([O])C(O)CF | CC(C)C([O-])C(O)CF | 65.9 |
| CC(C)C(O)C([O])CF | CC(C)C(O)C([O-])CF | 65.3 |